# Proton affinities, computed (isolated molecules, 298.15 K, ±0.02 eV)

## C=CN1CCCC1NC

ion formed	atom	proton affinity (eV)
C=CN1CCCC1[NH2+]C	N	9.971
C=C[NH+]1CCCC1NC	N	9.795

## C=CNCc1nncs1

ion formed	atom	proton affinity (eV)
C=CNCc1[nH+]ncs1	N	9.493
C=CNCc1n[nH+]cs1	N	9.455
C=C[NH2+]Cc1nncs1	N	9.262

## C=COc1cccnc1

ion formed	atom	proton affinity (eV)
C=COc1ccc[nH+]c1	N	9.692
C=C[OH+]c1cccnc1	O	7.672

## C=Cc1[nH]nnc1F

ion formed	atom	proton affinity (eV)
C=Cc1[nH]n[nH+]c1F	N	9.031
C=Cc1[nH][nH+]nc1F	N	8.710

## C=Cc1cc(S)cnn1

ion formed	atom	proton affinity (eV)
C=Cc1cc(S)cn[nH+]1	N	9.798
C=Cc1cc(S)c[nH+]n1	N	9.624
C=Cc1cc([SH2+])cnn1	S	7.576

## C=Cc1cn[nH]c1

ion formed	atom	proton affinity (eV)
C=Cc1c[nH][nH+]c1	N	9.301

## C=Cc1cnn[nH]1

ion formed	atom	proton affinity (eV)
C=Cc1c[nH+]n[nH]1	N	9.414
C=Cc1cn[nH+][nH]1	N	8.943

## C=Cc1cnnc(O)n1

ion formed	atom	proton affinity (eV)
C=Cc1cn[nH+]c(O)n1	N	9.439
C=Cc1c[nH+]nc(O)n1	N	9.164
C=Cc1cnnc(O)[nH+]1	N	8.900
C=Cc1cnnc([OH2+])n1	O	7.356

## C=Cc1cnoc1

ion formed	atom	proton affinity (eV)
C=Cc1c[nH+]oc1	N	8.833